Computed conformers (isolated molecules, atoms numbered as in the SMILES, hydrogens last, from a machine-learned potential, ±0.1 kcal/mol)

C[Si](C)(C)[C@@](N)(C#N)CC(F)(F)F:

conformer: shape, relative energy (kcal/mol)
1: C1-Si2-C5-N6 -174°; Si2-C5-N6-H23 179°; Si2-C5-C9-C10 -175°; C5-C9-C10-F11 64°, 0.00
2: C1-Si2-C5-N6 -163°; Si2-C5-N6-H23 59°; Si2-C5-C9-C10 -59°; C5-C9-C10-F11 -170°, 1.44
3: C1-Si2-C5-N6 173°; Si2-C5-N6-H23 174°; Si2-C5-C9-C10 169°; C5-C9-C10-F11 46°, 1.59
4: C1-Si2-C5-N6 -67°; Si2-C5-N6-H23 -56°; Si2-C5-C9-C10 56°; C5-C9-C10-F11 -74°, 2.71
5: C1-Si2-C5-N6 -48°; Si2-C5-N6-H23 -52°; Si2-C5-C9-C10 -53°; C5-C9-C10-F11 73°, 3.82

CN[C@@H]1C[C@@H](NO)C[C@H]1NC(=O)N[C@@H]1C[C@@H]1C(F)F:

1: C1-N2-C3-C4 -76°; C4-C5-N6-O7 -73°; C5-N6-O7-H29 121°; C8-C9-N10-C11 -173°; C9-N10-C11-O12 13°, 0.00
2: C1-N2-C3-C4 47°; C4-C5-N6-O7 -57°; C5-N6-O7-H29 -127°; C8-C9-N10-C11 -156°; C9-N10-C11-O12 161°; hydrogen bond N13-H···N2 1.99 Å, 3.68
3: C1-N2-C3-C4 34°; C4-C5-N6-O7 47°; C5-N6-O7-H29 130°; C8-C9-N10-C11 -153°; C9-N10-C11-O12 157°; hydrogen bond N13-H···N2 1.96 Å, 3.88
4: C1-N2-C3-C4 -68°; C4-C5-N6-O7 162°; C5-N6-O7-H29 126°; C8-C9-N10-C11 -169°; C9-N10-C11-O12 -12°, 4.39
5: C1-N2-C3-C4 64°; C4-C5-N6-O7 71°; C5-N6-O7-H29 -127°; C8-C9-N10-C11 -169°; C9-N10-C11-O12 6°; hydrogen bond N10-H···O7 2.13 Å, 4.83

CN[C@@H]1C[C@@H](NO)C[C@H]1NC(=O)N[C@H]1C[C@@H]1C(F)F:

1: C1-N2-C3-C4 -78°; C4-C5-N6-O7 -166°; C5-N6-O7-H29 -113°; C8-C9-N10-C11 -166°; C9-N10-C11-O12 9°, 0.00
2: C1-N2-C3-C4 -57°; C4-C5-N6-O7 -57°; C5-N6-O7-H29 -124°; C8-C9-N10-C11 -149°; C9-N10-C11-O12 16°, 2.37
3: C1-N2-C3-C4 48°; C4-C5-N6-O7 -170°; C5-N6-O7-H29 -126°; C8-C9-N10-C11 -158°; C9-N10-C11-O12 156°; hydrogen bond N13-H···N2 1.97 Å, 3.76
4: C1-N2-C3-C4 -147°; C4-C5-N6-O7 48°; C5-N6-O7-H29 131°; C8-C9-N10-C11 -157°; C9-N10-C11-O12 9°, 3.91
5: C1-N2-C3-C4 -69°; C4-C5-N6-O7 -174°; C5-N6-O7-H29 -131°; C8-C9-N10-C11 -161°; C9-N10-C11-O12 164°; hydrogen bond N13-H···N2 1.96 Å, 4.21

CN[C@@H]1C[C@H](NO)C[C@@H]1NC(=O)N[C@@H]1C[C@@H]1C(F)F:

1: C1-N2-C3-C4 -79°; C4-C5-N6-O7 -51°; C5-N6-O7-H29 -130°; C8-C9-N10-C11 88°; C9-N10-C11-O12 -1°; hydrogen bond N2-H···O7 2.24 Å, 0.00
2: C1-N2-C3-C4 -81°; C4-C5-N6-O7 76°; C5-N6-O7-H29 -129°; C8-C9-N10-C11 61°; C9-N10-C11-O12 12°; hydrogen bond N10-H···N2 2.20 Å, 1.03
3: C1-N2-C3-C4 -79°; C4-C5-N6-O7 -51°; C5-N6-O7-H29 -130°; C8-C9-N10-C11 85°; C9-N10-C11-O12 0°; hydrogen bond N2-H···O7 2.24 Å, 2.52
4: C1-N2-C3-C4 -79°; C4-C5-N6-O7 171°; C5-N6-O7-H29 125°; C8-C9-N10-C11 90°; C9-N10-C11-O12 -3°, 3.18
5: C1-N2-C3-C4 -169°; C4-C5-N6-O7 75°; C5-N6-O7-H29 -125°; C8-C9-N10-C11 85°; C9-N10-C11-O12 161°; hydrogen bond N10-H···N2 2.17 Å, 3.49

CC(=O)c1cccc(CN)c1:

1: C1-C2-C4-C5 -179°; C7-C8-C9-N10 -140°; C8-C9-N10-H20 66°, 0.00
2: C1-C2-C4-C5 0°; C7-C8-C9-N10 43°; C8-C9-N10-H20 67°, 0.03
3: C1-C2-C4-C5 -179°; C7-C8-C9-N10 40°; C8-C9-N10-H20 -174°, 0.34
4: C1-C2-C4-C5 1°; C7-C8-C9-N10 92°; C8-C9-N10-H20 -57°, 0.36
5: C1-C2-C4-C5 -1°; C7-C8-C9-N10 -147°; C8-C9-N10-H20 -67°, 0.69

N#CCCOCC1CCC1:

1: C2-C3-C4-O5 -179°; C3-C4-O5-C6 -178°; C4-O5-C6-C7 -179°; O5-C6-C7-C8 55°, 0.00
2: C2-C3-C4-O5 -180°; C3-C4-O5-C6 -179°; C4-O5-C6-C7 180°; O5-C6-C7-C8 -173°, 0.09
3: C2-C3-C4-O5 65°; C3-C4-O5-C6 -175°; C4-O5-C6-C7 180°; O5-C6-C7-C8 54°, 0.25
4: C2-C3-C4-O5 179°; C3-C4-O5-C6 -179°; C4-O5-C6-C7 -180°; O5-C6-C7-C8 170°, 0.47
5: C2-C3-C4-O5 179°; C3-C4-O5-C6 -179°; C4-O5-C6-C7 179°; O5-C6-C7-C8 51°, 0.71